A distorted molecule: calculated positions (Å), displacements from the relaxed shape (Å), forces (kcal/mol/Å, ±0.2) and work on the way back, half of force times distance (kcal/mol); atoms in the order of the SMILES, hydrogens last

C=C[C@@H](S/C=C\P(C)C)C(N)=O

26
positions, displacements, forces, work
C 1.793 0.204 3.373 0.000 0.000 0.000 -0.1 0.5 -1.0 0.0
C 0.658 0.880 3.216 0.000 0.000 0.000 0.7 -1.0 3.2 0.0
C 0.181 1.513 1.937 0.000 0.000 0.000 -13.0 -0.1 9.2 0.0
S 0.989 0.906 0.431 0.000 0.000 0.000 -1.9 0.5 -0.5 0.0
C 0.414 -0.754 0.419 0.000 0.000 0.000 -0.1 -0.9 -0.5 0.0
C -0.096 -1.306 -0.690 0.000 0.000 0.000 0.1 0.3 -0.1 0.0
P -0.451 -0.372 -2.205 0.000 0.000 0.000 -0.1 -0.5 0.0 0.0
C 1.221 -0.232 -2.955 0.000 0.000 0.000 0.2 0.2 0.4 0.0
C -1.129 -1.737 -3.229 0.000 0.000 0.000 0.0 0.2 0.2 0.0
C -1.358 1.514 1.869 0.000 0.000 0.000 -85.4 -0.6 117.3 0.0
N -1.907 1.632 0.640 0.000 0.000 0.000 -1.9 -4.0 37.3 0.0
O -2.146 1.487 3.096 -0.130 -0.004 0.204 100.8 4.0 -163.3 23.2
H 2.061 -0.191 4.342 0.000 0.000 0.000 -0.2 0.2 -0.2 0.0
H 2.475 0.035 2.551 0.000 0.000 0.000 0.4 -0.4 -0.1 0.0
H -0.015 1.031 4.050 0.000 0.000 0.000 -1.0 0.5 -1.2 0.0
H 0.457 2.573 1.950 0.000 0.000 0.000 -0.3 0.3 0.1 0.0
H 0.544 -1.313 1.337 0.000 0.000 0.000 0.1 -0.1 0.6 0.0
H -0.372 -2.356 -0.655 0.000 0.000 0.000 0.0 0.1 0.2 0.0
H 1.729 -1.196 -2.989 0.000 0.000 0.000 -0.1 0.0 -0.1 0.0
H 1.821 0.469 -2.378 0.000 0.000 0.000 -0.1 0.0 -0.2 0.0
H 1.120 0.157 -3.968 0.000 0.000 0.000 0.0 0.2 0.0 0.0
H -0.451 -2.589 -3.276 0.000 0.000 0.000 0.0 0.2 0.0 0.0
H -1.306 -1.371 -4.240 0.000 0.000 0.000 -0.1 0.1 -0.1 0.0
H -2.083 -2.061 -2.817 0.000 0.000 0.000 -0.2 0.0 0.0 0.0
H -1.371 1.468 -0.195 0.000 0.000 0.000 4.2 -0.4 -1.5 0.0
H -2.909 1.603 0.591 0.000 0.000 0.000 -2.1 0.8 0.3 0.0

Sum of the work: 23.2 kcal/mol. Energy above the relaxed shape: 30.5 kcal/mol